Conformers (calculated, isolated molecules, atoms numbered as in the SMILES, hydrogens last, ±0.1 kcal/mol)

**COC(=O)/C=C/[C@@H]1c2snnc2S[C@@H]1N(C)C**

| conformer | shape | energy above the lowest (kcal/mol) |
| --- | --- | --- |
| 1 | C1-O2-C3-O4 0°; O2-C3-C5-C6 -179°; C5-C6-C7-C8 -1°; S13-C14-N15-C16 70° | 0.00 |
| 2 | C1-O2-C3-O4 0°; O2-C3-C5-C6 179°; C5-C6-C7-C8 -121°; S13-C14-N15-C16 72° | 0.31 |
| 3 | C1-O2-C3-O4 0°; O2-C3-C5-C6 177°; C5-C6-C7-C8 4°; S13-C14-N15-C16 84° | 2.63 |
| 4 | C1-O2-C3-O4 0°; O2-C3-C5-C6 0°; C5-C6-C7-C8 141°; S13-C14-N15-C16 67° | 2.74 |
| 5 | C1-O2-C3-O4 0°; O2-C3-C5-C6 -178°; C5-C6-C7-C8 -125°; S13-C14-N15-C16 78° | 2.99 |

**COC(=O)/C=C/[C@@H]1c2snnc2S[C@H]1N(C)C**

| conformer | shape | energy above the lowest (kcal/mol) |
| --- | --- | --- |
| 1 | C1-O2-C3-O4 0°; O2-C3-C5-C6 180°; C5-C6-C7-C8 7°; S13-C14-N15-C16 60° | 0.00 |
| 2 | C1-O2-C3-O4 0°; O2-C3-C5-C6 -180°; C5-C6-C7-C8 -123°; S13-C14-N15-C16 -68° | 0.47 |
| 3 | C1-O2-C3-O4 0°; O2-C3-C5-C6 1°; C5-C6-C7-C8 -123°; S13-C14-N15-C16 -68° | 0.84 |
| 4 | C1-O2-C3-O4 0°; O2-C3-C5-C6 180°; C5-C6-C7-C8 5°; S13-C14-N15-C16 -70° | 1.99 |
| 5 | C1-O2-C3-O4 0°; O2-C3-C5-C6 179°; C5-C6-C7-C8 -127°; S13-C14-N15-C16 59° | 2.01 |